Calculated dissociation curves (gas phase, molecules kept rigid in the shapes that they have in contact, zero with the same shapes far apart, machine-learned potential, ±0.4 kJ/mol):

C=C=CC(F)F and N#Cc1ccccc1, C···C

distance (Å): interaction energy (kJ/mol)
- 3.18: -13.2
- 3.38: -19.1
- 3.58: -20.5
- 3.78: -19.5
- 3.98: -17.5
- 4.28: -14.0
- 4.58: -10.7
- 5.08: -6.6
- 5.58: -3.9
- 6.58: -1.4
- 7.58: -0.5
- 9.58: 0.0

CN and C=CC=O, N···C

- 2.94: -10.2
- 3.14: -18.5
- 3.34: -20.4
- 3.54: -19.3
- 3.74: -17.0
- 4.04: -13.1
- 4.34: -9.8
- 4.84: -5.9
- 5.34: -3.7
- 6.34: -1.6
- 7.34: -0.7
- 9.34: -0.2

FC=C=CCCl and c1ccncc1, Cl···C

- 3.32: -9.9
- 3.52: -18.5
- 3.72: -20.4
- 3.92: -19.3
- 4.12: -17.1
- 4.42: -13.3
- 4.72: -10.1
- 5.22: -6.4
- 5.72: -4.1
- 6.72: -1.8
- 7.72: -1.0
- 9.72: -0.4